## Bond lengths and angles, computed (gas phase, atoms numbered as in the SMILES, hydrogens last)

### C#CC/C=N\CN(C)C

bond: length (Å)
- C1#C2: 1.204
- C2-C3: 1.458
- C3-C4: 1.517
- C4=N5: 1.268
- N5-C6: 1.463
- C6-N7: 1.439
- N7-C8: 1.453
- N7-C9: 1.453
- C1-H10: 1.062
- C3-H11: 1.093
- C3-H12: 1.093
- C4-H13: 1.087
- C6-H14: 1.094
- C6-H15: 1.094
- C8-H16: 1.089
- C8-H17: 1.090
- C8-H18: 1.097
- C9-H19: 1.089
- C9-H20: 1.090
- C9-H21: 1.097

angle: value (degrees)
- C1-C2-C3: 177.9
- C2-C3-C4: 112.5
- C3-C4-N5: 125.5
- C4-N5-C6: 118.1
- N5-C6-N7: 113.3
- C6-N7-C8: 111.8
- C6-N7-C9: 111.8
- C8-N7-C9: 110.9

### C#CC/C=N/Cc1ccc(N)cc1

bond: length (Å)
- C1#C2: 1.205
- C2-C3: 1.462
- C3-C4: 1.504
- C4=N5: 1.265
- N5-C6: 1.459
- C6-C7: 1.505
- C7:C8: 1.390
- C8:C9: 1.391
- C9:C10: 1.393
- C10-N11: 1.398
- C10:C12: 1.398
- C12:C13: 1.386
- C13:C7: 1.395
- C1-H14: 1.061
- C3-H15: 1.088
- C3-H16: 1.093
- C4-H17: 1.096
- C6-H18: 1.096
- C6-H19: 1.091
- C8-H20: 1.083
- C9-H21: 1.082
- N11-H22: 1.006
- N11-H23: 1.006
- C12-H24: 1.083
- C13-H25: 1.082

angle: value (degrees)
- C1-C2-C3: 178.1
- C2-C3-C4: 111.6
- C3-C4-N5: 120.9
- C4-N5-C6: 116.9
- N5-C6-C7: 110.4
- C6-C7-C8: 121.1
- C6-C7-C13: 120.7
- C8-C7-C13: 118.2
- C7-C8-C9: 121.2
- C8-C9-C10: 120.3
- C9-C10-N11: 120.8
- C9-C10-C12: 118.7
- N11-C10-C12: 120.5
- C10-C12-C13: 120.5

### C#CC/C=N\Cc1ccc(N)cc1

bond: length (Å)
- C1#C2: 1.205
- C2-C3: 1.459
- C3-C4: 1.519
- C4=N5: 1.269
- N5-C6: 1.464
- C6-C7: 1.508
- C7:C8: 1.391
- C8:C9: 1.391
- C9:C10: 1.393
- C10-N11: 1.397
- C10:C12: 1.398
- C12:C13: 1.386
- C13:C7: 1.396
- C1-H14: 1.061
- C3-H15: 1.092
- C3-H16: 1.093
- C4-H17: 1.087
- C6-H18: 1.094
- C6-H19: 1.090
- C8-H20: 1.083
- C9-H21: 1.082
- N11-H22: 1.006
- N11-H23: 1.006
- C12-H24: 1.083
- C13-H25: 1.082

angle: value (degrees)
- C1-C2-C3: 178.3
- C2-C3-C4: 112.2
- C3-C4-N5: 126.4
- C4-N5-C6: 118.1
- N5-C6-C7: 111.0
- C6-C7-C8: 121.3
- C6-C7-C13: 120.6
- C8-C7-C13: 118.1
- C7-C8-C9: 121.3
- C8-C9-C10: 120.3
- C9-C10-N11: 120.8
- C9-C10-C12: 118.6
- N11-C10-C12: 120.5
- C10-C12-C13: 120.6

### C#CC/C=N/Cc1ccncc1

bond: length (Å)
- C1#C2: 1.205
- C2-C3: 1.462
- C3-C4: 1.503
- C4=N5: 1.265
- N5-C6: 1.454
- C6-C7: 1.506
- C7:C8: 1.392
- C8:C9: 1.388
- C9:N10: 1.337
- N10:C11: 1.334
- C11:C12: 1.390
- C12:C7: 1.390
- C1-H13: 1.061
- C3-H14: 1.093
- C3-H15: 1.088
- C4-H16: 1.096
- C6-H17: 1.092
- C6-H18: 1.096
- C8-H19: 1.080
- C9-H20: 1.082
- C11-H21: 1.083
- C12-H22: 1.082

angle: value (degrees)
- C1-C2-C3: 178.4
- C2-C3-C4: 111.5
- C3-C4-N5: 120.9
- C4-N5-C6: 116.9
- N5-C6-C7: 111.0
- C6-C7-C8: 121.5
- C6-C7-C12: 121.0
- C8-C7-C12: 117.5
- C7-C8-C9: 118.9
- C8-C9-N10: 124.1
- C9-N10-C11: 116.5
- N10-C11-C12: 123.8
- C11-C12-C7: 119.2